Geometry (calculated, gas phase, Å, at the energy minimum)

CS(=O)(=O)[C@H](c1nn[nH]n1)[C@H](O)C(F)(F)F, C5H7F3N4O3S

23
CS(=O)(=O)[C@H](c1nn[nH]n1)[C@H](O)C(F)(F)F
C 0.18 0.73 2.43
N 2.93 -0.38 -1.61
O -1.30 -1.40 2.12
H -0.72 1.31 2.26
O 1.16 -1.63 1.91
S -0.03 -0.87 1.71
C 1.14 -0.26 -0.65
N 2.91 0.83 -1.10
N 1.86 -1.11 -1.36
C -1.25 0.49 -0.41
H -0.50 -1.56 -0.42
F -2.36 -0.93 -1.94
H 0.34 0.55 3.49
H 3.72 -0.73 -2.14
H -2.43 -0.32 0.92
N 1.76 0.93 -0.48
F -2.65 1.19 -2.17
H 1.06 1.19 1.98
C -1.77 0.26 -1.83
H -0.78 1.47 -0.40
C -0.19 -0.57 -0.07
O -2.35 0.53 0.46
F -0.76 0.30 -2.71

Rotational constants (GHz): 0.579, 0.485, 0.319

CS(=O)(=O)[C@H](c1nnns1)[C@H](c1cc2c(cc1Br)CCS2)C(F)F, C13H12BrF2N3O2S3

36
CS(=O)(=O)[C@H](c1nnns1)[C@H](c1cc2c(cc1Br)CCS2)C(F)F
O 1.17 -2.77 1.02
H -1.01 -1.51 0.75
C -3.89 1.50 2.32
C -3.84 2.07 0.90
N 3.14 2.78 -0.60
H -4.89 1.49 2.74
H -2.20 2.84 -1.31
H 3.92 -2.61 0.72
C 0.10 -2.38 -1.67
H -3.77 3.16 0.92
Br 0.01 1.84 -2.87
O 1.41 -0.47 1.92
H 2.60 -1.55 -1.17
H 3.61 -2.15 2.41
N 3.42 0.79 -1.56
H -3.22 2.04 2.99
C 0.56 -0.95 -1.40
F -0.85 -2.34 -2.64
C -0.56 -0.11 -0.83
S -3.30 -0.23 2.19
F 1.15 -3.09 -2.18
C -0.91 1.12 -1.38
C -1.28 -0.57 0.29
C -2.65 1.43 0.24
H -0.29 -2.92 -0.82
C 1.91 -0.89 -0.64
C 3.57 -1.83 1.38
H 4.13 -0.90 1.25
C -1.95 1.89 -0.85
C 2.49 0.49 -0.68
H -4.74 1.79 0.35
C -2.30 0.20 0.81
S 2.05 1.84 0.25
N 3.76 2.10 -1.49
H 0.80 -0.56 -2.39
S 1.86 -1.52 1.05

Rotational constants (GHz): 0.197, 0.154, 0.129

CS(=O)(=O)[C@H](c1nnns1)[C@@H](c1cc2c(cc1Br)CCS2)C(F)F, C13H12BrF2N3O2S3

36
CS(=O)(=O)[C@H](c1nnns1)[C@@H](c1cc2c(cc1Br)CCS2)C(F)F
H 1.85 2.62 -0.02
S -3.74 -1.02 0.52
F 0.95 3.33 -2.00
H -3.47 -3.39 -1.43
C 0.82 1.13 -1.18
C 0.61 1.59 1.33
N -0.16 2.62 1.58
H -3.23 -3.10 1.60
H 1.62 0.91 -1.89
C 0.26 -1.33 -1.54
S 3.00 0.64 0.43
O 3.80 0.73 -0.76
N -0.80 1.26 3.23
C 3.81 1.56 1.70
S 0.35 0.33 2.45
F -0.43 1.96 -2.98
H -0.73 2.71 -1.16
H 4.07 2.54 1.32
C -3.69 -2.84 0.65
C -2.85 -3.33 -0.53
H 4.71 0.99 1.93
H -0.27 -3.39 -1.77
C -0.09 -0.07 -1.05
C -0.58 -2.43 -1.38
C -2.17 -1.02 -0.26
O 2.61 -0.63 0.96
C -1.33 0.07 -0.42
C -1.80 -2.28 -0.74
C 1.50 1.60 0.13
N -0.95 2.40 2.67
H -1.65 1.04 -0.04
H -4.71 -3.22 0.64
Br 1.88 -1.63 -2.45
H -2.43 -4.31 -0.34
C 0.07 2.32 -1.78
H 3.18 1.61 2.58

Rotational constants (GHz): 0.198, 0.162, 0.124

CS(=O)(=O)[C@H](c1nnsn1)[C@@H](C(=O)O)c1ccncn1, C9H9N5O4S2

29
CS(=O)(=O)[C@H](c1nnsn1)[C@@H](C(=O)O)c1ccncn1
C -1.44 -1.34 -2.95
H 0.33 -0.72 3.64
H -1.16 -1.71 3.55
C -0.79 0.20 -1.43
N 2.64 -0.65 2.00
H -3.97 0.61 -2.44
H 2.10 2.07 -2.77
N -0.48 -0.87 -2.16
O -1.67 -1.49 0.87
H 0.91 -1.26 0.14
S -0.84 -0.58 1.59
C -2.96 0.21 -2.34
H -1.19 -2.21 -3.54
C 0.30 0.71 -0.52
O 1.28 1.94 -2.27
C -0.25 -1.41 3.03
O 2.61 0.48 -1.21
H -2.29 1.65 -0.88
C 0.65 -0.30 0.58
C 1.54 1.00 -1.35
C 1.78 0.18 1.44
H -0.02 1.65 -0.05
N -2.68 -0.86 -3.08
H 0.33 -2.28 2.74
C -2.04 0.79 -1.48
N 2.99 1.73 2.42
N 1.96 1.51 1.67
O -1.34 0.71 1.97
S 3.69 0.28 2.81

Rotational constants (GHz): 0.526, 0.233, 0.187